Effects of one substituent, computed (gas phase, 298.15 K, machine-learned potential, ±2 kJ/mol):

Bond dissociation enthalpy

substituent: molecule | product | bond dissociation enthalpy (kJ/mol)
cyclobutyl: O=CC(CCO)CC1CCC1 | O=C[CH]CCO + [CH2]C1CCC1 | 327.1
hydroxy: O=CC(CO)CCO | O=C[CH]CCO + [CH2]O | 328.2
cyclopropyl: O=CC(CCO)CC1CC1 | O=C[CH]CCO + [CH2]C1CC1 | 318.2
4-fluorophenyl: O=CC(CCO)Cc1ccc(F)cc1 | O=C[CH]CCO + [CH2]c1ccc(F)cc1 | 278.9
trifluoromethoxy: O=CC(CCO)COC(F)(F)F | O=C[CH]CCO + [CH2]OC(F)(F)F | 331.8

acetamido: CC(=O)Nc1ccc(OC(C)=O)o1 | CC(=O)Nc1c[c]c(OC(C)=O)o1 + [H] | 507.4
H: 2-acetoxyfuran, CC(=O)Oc1ccco1 | CC(=O)Oc1[c]cco1 + [H] | 506.8
amino: CC(=O)Oc1ccc(N)o1 | CC(=O)Oc1[c]cc(N)o1 + [H] | 505.7
methyl: CC(=O)Oc1ccc(C)o1 | CC(=O)Oc1[c]cc(C)o1 + [H] | 506.2
2-hydroxyethyl: CC(=O)Oc1ccc(CCO)o1 | CC(=O)Oc1[c]cc(CCO)o1 + [H] | 506.6

Proton affinity

substituent: molecule | product | proton affinity (kJ/mol)
phenyl: ClCOc1cccc(-c2ccccc2)c1 | ClC[OH+]c1cccc(-c2ccccc2)c1 | 760.5
methylsulfonyl: CS(=O)(=O)c1cccc(OCCl)c1 | CS(=O)(=O)c1cccc([OH+]CCl)c1 | 726.0
amino: Nc1cccc(OCCl)c1 | Nc1cccc([OH+]CCl)c1 | 769.7
mercapto: Sc1cccc(OCCl)c1 | Sc1cccc([OH+]CCl)c1 | 749.7
ethyl: CCc1cccc(OCCl)c1 | CCc1cccc([OH+]CCl)c1 | 762.0